# Calculated conformers (isolated molecules, atoms numbered as in the SMILES, hydrogens last, machine-learned potential, ±0.1 kcal/mol)

## COC/C=C\C=N/c1ccncc1

conformer,shape,ΔE (kcal/mol)
1,C1-O2-C3-C4 -179°; O2-C3-C4-C5 -2°; C4-C5-C6-N7 179°; C6-N7-C8-C9 97°,0.00
2,C1-O2-C3-C4 -176°; O2-C3-C4-C5 -139°; C4-C5-C6-N7 -178°; C6-N7-C8-C9 100°,0.05
3,C1-O2-C3-C4 -73°; O2-C3-C4-C5 122°; C4-C5-C6-N7 179°; C6-N7-C8-C9 93°,0.07
4,C1-O2-C3-C4 -74°; O2-C3-C4-C5 -21°; C4-C5-C6-N7 176°; C6-N7-C8-C9 94°,0.47
5,C1-O2-C3-C4 73°; O2-C3-C4-C5 23°; C4-C5-C6-N7 -179°; C6-N7-C8-C9 97°,0.49

## COC/C=C\C=N\c1ccncc1

conformer,shape,ΔE (kcal/mol)
1,C1-O2-C3-C4 -179°; O2-C3-C4-C5 1°; C4-C5-C6-N7 -178°; C6-N7-C8-C9 -45°,0.00
2,C1-O2-C3-C4 -73°; O2-C3-C4-C5 122°; C4-C5-C6-N7 180°; C6-N7-C8-C9 48°,0.33
3,C1-O2-C3-C4 178°; O2-C3-C4-C5 139°; C4-C5-C6-N7 177°; C6-N7-C8-C9 -48°,0.36
4,C1-O2-C3-C4 179°; O2-C3-C4-C5 175°; C4-C5-C6-N7 5°; C6-N7-C8-C9 -136°,0.45
5,C1-O2-C3-C4 74°; O2-C3-C4-C5 22°; C4-C5-C6-N7 -176°; C6-N7-C8-C9 137°,0.56

## CC#CCC(=O)NCc1ccc(Cl)cc1

conformer,shape,ΔE (kcal/mol)
1,C3-C4-C5-O6 -175°; C4-C5-N7-C8 -178°; C5-N7-C8-C9 91°; N7-C8-C9-C10 -74°,0.00
2,C3-C4-C5-O6 180°; C4-C5-N7-C8 177°; C5-N7-C8-C9 -93°; N7-C8-C9-C10 67°,0.01
3,C3-C4-C5-O6 180°; C4-C5-N7-C8 177°; C5-N7-C8-C9 -89°; N7-C8-C9-C10 76°,0.04
4,C3-C4-C5-O6 174°; C4-C5-N7-C8 178°; C5-N7-C8-C9 -95°; N7-C8-C9-C10 63°,0.04
5,C3-C4-C5-O6 -176°; C4-C5-N7-C8 -176°; C5-N7-C8-C9 88°; N7-C8-C9-C10 99°,0.05

## NCc1cc(NC(=O)c2ccccc2F)ccn1

conformer,shape,ΔE (kcal/mol)
1,H19-N1-C2-C3 -51°; N1-C2-C3-C4 -132°; C4-C5-N6-C7 178°; C5-N6-C7-O8 0°; N6-C7-C9-C10 178°,0.00
2,H19-N1-C2-C3 -52°; N1-C2-C3-C4 -129°; C4-C5-N6-C7 1°; C5-N6-C7-O8 0°; N6-C7-C9-C10 -177°,0.03
3,H19-N1-C2-C3 72°; N1-C2-C3-C4 22°; C4-C5-N6-C7 -178°; C5-N6-C7-O8 0°; N6-C7-C9-C10 -178°,0.10
4,H19-N1-C2-C3 -58°; N1-C2-C3-C4 176°; C4-C5-N6-C7 0°; C5-N6-C7-O8 0°; N6-C7-C9-C10 180°,0.55
5,H19-N1-C2-C3 -64°; N1-C2-C3-C4 47°; C4-C5-N6-C7 -2°; C5-N6-C7-O8 1°; N6-C7-C9-C10 -179°,1.32

## C(=N/[C@@H]1CCCSCOC1)/[C@@]12CCC[C@H]1SCOC2

conformer,shape,ΔE (kcal/mol)
1,C1-N2-C3-C4 -129°; N2-C1-C11-C12 68°; C1 on C11 axial; C12 on C11 equatorial; C14 on C15 equatorial,0.00
2,C1-N2-C3-C4 -116°; N2-C1-C11-C12 67°,5.68

## C(=N/[C@@H]1CCCSCOC1)/[C@]12CCC[C@H]1SCOC2

conformer,shape,ΔE (kcal/mol)
1,C1-N2-C3-C4 -121°; N2-C1-C11-C12 174°; C1 on C11 equatorial; C12 on C11 axial; C14 on C15 equatorial,0.00
2,C1-N2-C3-C4 -111°; N2-C1-C11-C12 171°; C1 on C11 equatorial; C12 on C11 axial; C14 on C15 equatorial,3.75
3,C1-N2-C3-C4 -123°; N2-C1-C11-C12 172°,4.39
4,C1-N2-C3-C4 -117°; N2-C1-C11-C12 173°; C1 on C11 equatorial; C12 on C11 axial; C14 on C15 equatorial,4.74
5,C1-N2-C3-C4 -120°; N2-C1-C11-C12 63°,6.43